# Tautomeric equilibria, computed (isolated molecules, 298.15 K, ±0.5 kcal/mol)

tautomer A,tautomer B,ΔH (A to B) (kcal/mol),ΔG (A to B) (kcal/mol)
O=C1C=CC([N+](=O)[O-])O1,O=[N+]([O-])c1ccc(O)o1,12.8,12.9
O=C1C=CC(=[N+]([O-])O)O1,O=[N+]([O-])c1ccc(O)o1,3.9,4.0
O=C1CC=C([N+](=O)[O-])O1,O=[N+]([O-])c1ccc(O)o1,6.4,6.5
CN(C)CC=CC1=CC=CC(=S)C1,CN(C)CC=Cc1cccc(S)c1,-21.3,-21.7
O=c1ccc2ccc(CO)[nH]c-2c1,OCc1ccc2ccc(O)cc2n1,-16.1,-15.7
O=C1C=Cc2ccc(CO)nc2C1,OCc1ccc2ccc(O)cc2n1,-10.5,-9.7
CC(C)(C)C(CC(=N)O)N=O,CC(C)(C)C(CC(N)=O)=NO,-31.8,-31.0
CC(C)(C)C(CC(N)=O)N=O,CC(C)(C)C(CC(N)=O)=NO,-18.9,-18.1
CC(C)(C)C(C=C(N)O)=NO,CC(C)(C)C(CC(N)=O)=NO,-17.3,-17.6
CC(C)(C)C(CC(=N)O)=NO,CC(C)(C)C(CC(N)=O)=NO,-12.8,-13.3
C[Si](C)(C)C1CC=C(N)C1O,C[Si](C)(C)C1CCC(N)C1=O,-12.2,-12.0
C[Si](C)(C)C1=C(O)C(N)CC1,C[Si](C)(C)C1CCC(N)C1=O,-8.1,-8.1
C[Si](C)(C)C1CCC(N)=C1O,C[Si](C)(C)C1CCC(N)C1=O,-11.3,-10.9
C[Si](C)(C)C1CCC(=N)C1O,C[Si](C)(C)C1CCC(N)C1=O,-8.9,-9.0
C=C(O)Nc1cocc1NC(=C)O,CC(=O)Nc1cocc1NC(C)=O,-50.7,-51.1
CC(=O)Nc1cocc1N=C(C)O,CC(=O)Nc1cocc1NC(C)=O,-10.1,-10.4
CC(O)=Nc1cocc1N=C(C)O,CC(=O)Nc1cocc1NC(C)=O,-22.4,-23.0
C=C(O)Nc1cocc1N=C(C)O,CC(=O)Nc1cocc1NC(C)=O,-36.1,-36.6
Cc1cccc2c1CC(=O)C=C2,Cc1cccc2ccc(O)cc12,-8.5,-7.7
CC(=O)N=C1CC=C(C(C)(C)C)S1,CC(=O)Nc1ccc(C(C)(C)C)s1,-11.5,-12.1
CC(O)=Nc1ccc(C(C)(C)C)s1,CC(=O)Nc1ccc(C(C)(C)C)s1,-9.8,-10.1
C=C(O)N=C1CC=C(C(C)(C)C)S1,CC(=O)Nc1ccc(C(C)(C)C)s1,-29.5,-30.2
C=C(O)Nc1ccc(C(C)(C)C)s1,CC(=O)Nc1ccc(C(C)(C)C)s1,-24.2,-24.5